Geometry and vibrations of COC(=O)CC(=O)Nc1cccnn1, C8H9N3O3 (calculated, gas phase, Å, at the energy minimum)

Harmonic vibrations (cm^-1): 21, 40, 65, 71, 104, 152, 184, 206, 240, 258, 350, 375, 386, 404, 508, 542, 585, 638, 648, 720, 763, 766, 782, 831, 877, 930, 956, 963, 981, 1018, 1036, 1046, 1070, 1124, 1177, 1186, 1193, 1207, 1220, 1258, 1272, 1317, 1380, 1411, 1455, 1478, 1483, 1498, 1507, 1575, 1616, 1625, 1750, 1782, 3059, 3073, 3159, 3161, 3191, 3197, 3213, 3258, 3501
Zero-point energy: 109.9 kcal/mol
Entropy at 298.15 K (vibrations below 60 cm^-1 counted as 60): 477.4 J/(mol K)
Rotational constants (GHz): 1.715, 0.327, 0.282

23
C8H9N3O3
C -1.4952 -3.3472 -2.6917
O -1.7525 -2.8774 -1.3588
C -1.4085 -1.6087 -1.1412
O -0.9098 -0.8993 -1.9832
C -1.7540 -1.1827 0.2615
C -0.7474 -0.3027 0.9936
O -0.6680 -0.3671 2.2053
N -0.0314 0.5471 0.2105
C 0.9176 1.4816 0.6227
C 1.2667 1.7200 1.9575
C 2.2223 2.6879 2.1612
C 2.7521 3.3371 1.0480
N 2.3779 3.0643 -0.1974
N 1.4572 2.1326 -0.4082
H -1.8152 -4.3817 -2.6972
H -2.0621 -2.7620 -3.4099
H -0.4362 -3.2667 -2.9178
H -2.6847 -0.6133 0.1987
H -1.9414 -2.0483 0.8876
H -0.1503 0.4725 -0.7939
H 0.8028 1.1658 2.7546
H 2.5558 2.9414 3.1566
H 3.5044 4.1067 1.1417